Computed reaction enthalpies from bond strengths (isolated molecules, 298.15 K, bond dissociation enthalpies in kJ/mol, from a machine-learned potential, ±2 kJ/mol):

CC(=O)OCP(=O)(O)O + OO -> CC(=O)OCO + O=P(O)(O)O
Broken: C-P in CC(=O)OCP(=O)(O)O 371, O-O in OO 210
Formed: C-O in CC(=O)OCO 421, P-O in O=P(O)(O)O 516
ΔH = 581 - 937 = -356 kJ/mol